Conformers (calculated, gas phase, atoms numbered as in the SMILES, hydrogens last, ±0.1 kcal/mol)

NCc1ncncc1OCB(O)O:

conformer  shape                                                                                                                             ΔE (kcal/mol)
1          H14-N1-C2-C3 -63°; N1-C2-C3-N4 112°; C7-C8-O9-C10 -35°; C8-O9-C10-B11 -132°; O9-C10-B11-O12 23°; hydrogen bond O12-H···N1 1.92 Å  0.00
2          H14-N1-C2-C3 -157°; N1-C2-C3-N4 21°; C7-C8-O9-C10 3°; C8-O9-C10-B11 -77°; O9-C10-B11-O12 168°                                     1.79
3          H14-N1-C2-C3 -170°; N1-C2-C3-N4 116°; C7-C8-O9-C10 -1°; C8-O9-C10-B11 75°; O9-C10-B11-O12 -167°                                   2.87
4          H14-N1-C2-C3 60°; N1-C2-C3-N4 106°; C7-C8-O9-C10 -2°; C8-O9-C10-B11 78°; O9-C10-B11-O12 12°                                       4.52

NCc1ncnn1CC(F)(F)F:

conformer  shape                                                                     ΔE (kcal/mol)
1          H13-N1-C2-C3 -68°; N1-C2-C3-N4 122°; N6-N7-C8-C9 89°; N7-C8-C9-F10 180°   0.00
2          H13-N1-C2-C3 -179°; N1-C2-C3-N4 -137°; N6-N7-C8-C9 71°; N7-C8-C9-F10 50°  1.67

NCc1ncnnc1Br:

conformer  shape                               ΔE (kcal/mol)
1          H10-N1-C2-C3 60°; N1-C2-C3-N4 0°    0.00
2          H10-N1-C2-C3 80°; N1-C2-C3-N4 106°  1.89

NCc1ncoc1/C=N/O:

conformer  shape                                                                       ΔE (kcal/mol)
1          H11-N1-C2-C3 62°; N1-C2-C3-N4 52°; O6-C7-C8-N9 172°; C8-N9-O10-H17 179°     0.00
2          H11-N1-C2-C3 60°; N1-C2-C3-N4 58°; O6-C7-C8-N9 1°; C8-N9-O10-H17 180°       0.14
3          H11-N1-C2-C3 -70°; N1-C2-C3-N4 154°; O6-C7-C8-N9 -1°; C8-N9-O10-H17 180°    0.45
4          H11-N1-C2-C3 72°; N1-C2-C3-N4 108°; O6-C7-C8-N9 -170°; C8-N9-O10-H17 -178°  1.09

NCc1ncoc1/C=N\O:

conformer  shape                                                                                                         ΔE (kcal/mol)
1          H11-N1-C2-C3 57°; N1-C2-C3-N4 79°; O6-C7-C8-N9 -151°; C8-N9-O10-H17 178°                                      0.00
2          H11-N1-C2-C3 -52°; N1-C2-C3-N4 44°; O6-C7-C8-N9 150°; C8-N9-O10-H17 -177°                                     0.94
3          H11-N1-C2-C3 -176°; N1-C2-C3-N4 -147°; O6-C7-C8-N9 -4°; C8-N9-O10-H17 -180°                                   1.54
4          H11-N1-C2-C3 -162°; N1-C2-C3-N4 127°; O6-C7-C8-N9 152°; C8-N9-O10-H17 -175°; hydrogen bond N1-H···O10 2.30 Å  2.03

NCc1ncon1:

conformer  shape                              ΔE (kcal/mol)
1          H8-N1-C2-C3 62°; N1-C2-C3-N4 58°   0.00
2          H8-N1-C2-C3 -59°; N1-C2-C3-N4 52°  1.06
3          H8-N1-C2-C3 71°; N1-C2-C3-N4 77°   2.06